**Bonds broken and formed (calculated, isolated molecules, 298.15 K, bond dissociation enthalpies in kJ/mol, machine-learned potential, ±1.9 kJ/mol)**

O=Cc1cc(F)co1 + [H][H] -> Fc1ccoc1 + C=O
Broken: C-C in O=Cc1cc(F)co1 442.9, H-H in [H][H] 435.4
Formed: C-H in Fc1ccoc1 501.3, C-H in C=O 368.5
ΔH = 878.3 - 869.8 = 8.5 kJ/mol

SC1COOC1 + O -> OC1COOC1 + S
Broken: C-S in SC1COOC1 306.0, O-H in O 496.4
Formed: C-O in OC1COOC1 398.7, S-H in S 380.5
ΔH = 802.4 - 779.2 = 23.2 kJ/mol